Computed effects of one substituent (gas phase, 298.15 K, machine-learned potential, ±0.02 eV)

**Bond dissociation enthalpy**

substituent	molecule	product	bond dissociation enthalpy (eV)
trimethylsilyl	C[Si](C)(C)CCCCl	C[Si](C)(C)C[CH]CCl + [H]	4.133
methylthio	CSCCCCl	CSC[CH]CCl + [H]	4.236
2-hydroxyethyl	OCCCCCCl	OCCC[CH]CCl + [H]	4.246
dimethylamino	CN(C)CCCCl	CN(C)C[CH]CCl + [H]	4.251
4-methylphenyl	Cc1ccc(CCCCl)cc1	Cc1ccc(C[CH]CCl)cc1 + [H]	4.272
vinyl	C=CCCCCl	C=CC[CH]CCl + [H]	4.273
oxiranyl	ClCCCC1CO1	ClC[CH]CC1CO1 + [H]	4.277
ethynyl	C#CCCCCl	C#CC[CH]CCl + [H]	4.314

substituent	molecule	product	bond dissociation enthalpy (eV)
vinyl	C=Cc1cnccn1	C=Cc1[c]nccn1 + [H]	4.618
isopropyl	CC(C)c1cnccn1	CC(C)c1[c]nccn1 + [H]	4.638
mercapto	Sc1cnccn1	Sc1[c]nccn1 + [H]	4.649
chloro	Clc1cnccn1	Clc1[c]nccn1 + [H]	4.712
bromo	Brc1cnccn1	Brc1[c]nccn1 + [H]	4.715
cyano	N#Cc1cnccn1	N#Cc1[c]nccn1 + [H]	4.719
acetyl	CC(=O)c1cnccn1	CC(=O)c1[c]nccn1 + [H]	4.732
formyl	O=Cc1cnccn1	O=Cc1[c]nccn1 + [H]	4.735

**Deprotonation enthalpy**

substituent	molecule	product	deprotonation enthalpy (eV)
nitro	O=C(OC[N+](=O)[O-])C(O)S	O=C(O[CH-][N+](=O)[O-])C(O)S	14.815
formyl	O=CCOC(=O)C(O)S	O=C[CH-]OC(=O)C(O)S	15.130
acetyl	CC(=O)COC(=O)C(O)S	CC(=O)[CH-]OC(=O)C(O)S	15.252
carboxy	O=C(O)COC(=O)C(O)S	O=C(O)[CH-]OC(=O)C(O)S	15.286
methylsulfonyl	CS(=O)(=O)COC(=O)C(O)S	CS(=O)(=O)[CH-]OC(=O)C(O)S	15.356
cyano	N#CCOC(=O)C(O)S	N#C[CH-]OC(=O)C(O)S	15.412
methoxycarbonyl	COC(=O)COC(=O)C(O)S	COC(=O)[CH-]OC(=O)C(O)S	15.444
carbamoyl	NC(=O)COC(=O)C(O)S	NC(=O)[CH-]OC(=O)C(O)S	15.592